Calculated bonds broken and formed (isolated molecules, 298.15 K, bond dissociation enthalpies in kcal/mol, ±0.5 kcal/mol):

O=Cc1ccc(C(=O)O)o1 + N -> Nc1ccc(C=O)o1 + O=CO: ΔH 7.1 kcal/mol
  broken: C-C in O=Cc1ccc(C(=O)O)o1 111.5, N-H in N 107.2
  formed: C-N in Nc1ccc(C=O)o1 113.2, C-H in O=CO 98.4